Computed proton affinities (isolated molecules, 298.15 K, machine-learned potential, ±2 kJ/mol)

**O=C(NCc1ccccc1)NCC1CC1**

ion formed,atom,proton affinity (kJ/mol)
[OH+]=C(NCc1ccccc1)NCC1CC1,O,937

**O=C(NCc1ccccc1)NC[N+](=O)[O-]**

ion formed,atom,proton affinity (kJ/mol)
O=[N+]([O-])CNC(=[OH+])NCc1ccccc1,O,892

**O=C(O)CNC(=O)NCBr**

ion formed,atom,proton affinity (kJ/mol)
O=C(O)CNC(=[OH+])NCBr,O,902

**O=C(O)CNC(=O)NCC1CC1**

ion formed,atom,proton affinity (kJ/mol)
O=C(O)CNC(=[OH+])NCC1CC1,O,931

**O=C(O)CNC(=O)NCS**

ion formed,atom,proton affinity (kJ/mol)
O=C(O)CNC(=[OH+])NCS,O,903

**O=CCNC(=O)NCC(=O)O**

ion formed,atom,proton affinity (kJ/mol)
O=CCNC(=[OH+])NCC(=O)O,O,914